Bond dissociation enthalpies of O=C(O)C1CN=NN1, computed (gas phase, 298.15 K, ±1.9 kJ/mol):

bond: radicals formed, bond dissociation enthalpy (kJ/mol)
- O-H: [O]C(=O)C1CN=NN1 + [H] (hydrogen atom), 464.8
- C-O: O=[C]C1CN=NN1 + [OH] (hydroxyl radical), 457.8
- N-H: O=C(O)C1CN=N[N]1 + [H] (hydrogen atom), 399.7
- C-H: O=C(O)C1[CH]N=NN1 + [H] (hydrogen atom), 352.9
- C-C: O=[C]O + [CH]1CN=NN1, 346.2
- C-H: O=C(O)[C]1CN=NN1 + [H] (hydrogen atom), 338.2